Proton affinities of OCCCCCCO, computed (gas phase, 298.15 K, machine-learned potential, ±1.9 kJ/mol):

ion formed	atom	proton affinity (kJ/mol)
OCCCCCC[OH2+]	O	889.6